Computed positions (Å), relaxed molecules. Atoms in the order of the SMILES, hydrogens last

atom x y z
C1 1.593 -2.466 -1.444
C2 1.618 -1.325 -1.052
C3 1.592 0.066 -0.598
C4 0.739 0.899 -1.565
O5 0.752 2.265 -1.238
C6 1.142 0.164 0.868
C7 -0.237 -0.414 1.153
C8 -1.401 0.516 0.902
C9 -2.771 -0.100 0.986
O10 -1.258 1.699 0.663
H11 1.599 -3.469 -1.792
H12 2.607 0.465 -0.652
H13 -0.282 0.503 -1.595
H14 1.155 0.800 -2.565
H15 0.138 2.383 -0.503
H16 1.171 1.210 1.170
H17 1.875 -0.367 1.475
H18 -0.403 -1.341 0.597
H19 -0.316 -0.695 2.208
H20 -2.864 -0.717 1.878
H21 -3.530 0.676 0.979
H22 -2.915 -0.754 0.124

Bonds of each atom but hydrogen, with their lengths:
C1: C2 1.207, H11 1.062
C2: C1 1.207, C3 1.463
C3: C2 1.463, C4 1.535, C6 1.537, H12 1.092
C4: C3 1.535, O5 1.405, H13 1.096, H14 1.088
O5: C4 1.405, H15 0.965
C6: C3 1.537, C7 1.522, H16 1.089, H17 1.090
C7: C6 1.522, C8 1.511, H18 1.094, H19 1.095
C8: C7 1.511, C9 1.504, O10 1.215
C9: C8 1.504, H20 1.089, H21 1.085, H22 1.092
O10: C8 1.215

Double bond: C8=O10
Triple bond: C1#C2

C3 [C@@H]: H12, C4, C6 clockwise seen from C2

SMILES: C#C[C@@H](CO)CCC(C)=O

atom x y z
N1 1.925 -0.302 -1.715
C2 1.284 0.357 -0.826
C3 1.270 1.863 -0.769
C4 0.050 2.435 -1.495
N5 0.105 2.074 -2.908
C6 0.464 -0.417 0.150
C7 0.483 -1.816 0.097
C8 -0.262 -2.570 0.986
C9 -1.037 -1.909 1.930
N10 -1.833 -2.701 2.876
O11 -2.528 -2.094 3.678
O12 -1.752 -3.918 2.804
C13 -1.083 -0.529 2.012
C14 -0.322 0.212 1.117
H15 2.433 0.339 -2.323
H16 1.290 2.218 0.260
H17 2.166 2.233 -1.269
H18 0.087 3.522 -1.423
H19 -0.866 2.105 -0.994
H20 -0.024 1.076 -3.024
H21 -0.642 2.526 -3.417
H22 1.097 -2.292 -0.652
H23 -0.254 -3.648 0.961
H24 -1.698 -0.058 2.762
H25 -0.356 1.290 1.183

Bonds of each atom but hydrogen, with their lengths:
N1: C2 1.279, H15 1.019
C2: N1 1.279, C3 1.507, C6 1.491
C3: C2 1.507, C4 1.531, H16 1.089, H17 1.091
C4: C3 1.531, N5 1.459, H18 1.090, H19 1.095
N5: C4 1.459, H20 1.013, H21 1.011
C6: C2 1.491, C7 1.400, C14 1.396
C7: C6 1.400, C8 1.383, H22 1.079
C8: C7 1.383, C9 1.389, H23 1.078
C9: C8 1.389, N10 1.468, C13 1.383
N10: C9 1.468, O11 1.223, O12 1.222
O11: N10 1.223
O12: N10 1.222
C13: C9 1.383, C14 1.389, H24 1.078
C14: C6 1.396, C13 1.389, H25 1.081

Double bonds: N1=C2, N10=O11
Aromatic bonds: C6:C7, C6:C14, C7:C8, C8:C9, C9:C13, C13:C14

SMILES: N=C(CCN)c1ccc([N+](=O)[O-])cc1

atom x y z
C1 -2.745 0.895 -1.239
S2 -1.209 1.127 -2.151
C3 -0.136 1.682 -0.815
C4 0.132 0.588 0.202
O5 0.793 -0.503 -0.411
C6 0.071 -1.652 -0.530
C7 0.793 -2.629 -1.401
O8 -0.994 -1.823 -0.003
S9 1.204 1.231 1.500
C10 1.475 -0.179 2.524
O11 0.412 2.183 2.223
O12 2.452 1.621 0.918
H13 -3.008 1.803 -0.699
H14 -3.516 0.690 -1.977
H15 -2.677 0.050 -0.558
H16 0.805 1.979 -1.277
H17 -0.569 2.549 -0.316
H18 -0.778 0.251 0.698
H19 0.644 -2.326 -2.437
H20 1.860 -2.611 -1.196
H21 0.382 -3.620 -1.252
H22 2.056 0.183 3.369
H23 0.516 -0.566 2.859
H24 2.037 -0.922 1.965

Bonds of each atom but hydrogen, with their lengths:
C1: S2 1.801, H13 1.089, H14 1.087, H15 1.087
S2: C1 1.801, C3 1.801
C3: S2 1.801, C4 1.518, H16 1.090, H17 1.090
C4: C3 1.518, O5 1.415, S9 1.802, H18 1.090
O5: C4 1.415, C6 1.362
C6: O5 1.362, C7 1.495, O8 1.200
C7: C6 1.495, H19 1.090, H20 1.087, H21 1.083
O8: C6 1.200
S9: C4 1.802, C10 1.764, O11 1.434, O12 1.431
C10: S9 1.764, H22 1.087, H23 1.087, H24 1.086
O11: S9 1.434
O12: S9 1.431

Double bonds: C6=O8, S9=O11, S9=O12

C4 [C@@H]: H18, O5, S9 clockwise seen from C3

SMILES: CSC[C@@H](OC(C)=O)S(C)(=O)=O

atom x y z
C1 0.706 3.918 -0.022
C2 0.583 2.673 0.432
C3 0.811 1.477 -0.433
C4 2.005 0.635 0.026
C5 1.840 0.148 1.395
N6 1.682 -0.237 2.473
O7 -0.396 0.694 -0.379
C8 -0.560 -0.196 -1.386
O9 0.272 -0.374 -2.242
C10 -1.853 -0.930 -1.279
P11 -1.851 -2.386 -0.109
C12 -1.737 -1.543 1.514
C13 -0.120 -2.969 -0.288
H14 0.564 4.769 0.628
H15 0.953 4.116 -1.056
H16 0.330 2.479 1.467
H17 0.990 1.772 -1.465
H18 2.125 -0.214 -0.644
H19 2.908 1.244 -0.027
H20 -2.097 -1.311 -2.268
H21 -2.648 -0.263 -0.945
H22 -0.903 -0.849 1.586
H23 -1.623 -2.310 2.280
H24 -2.669 -1.013 1.710
H25 0.614 -2.216 0.001
H26 0.064 -3.269 -1.319
H27 0.012 -3.841 0.351

Bonds of each atom but hydrogen, with their lengths:
C1: C2 1.331, H14 1.080, H15 1.081
C2: C1 1.331, C3 1.494, H16 1.083
C3: C2 1.494, C4 1.531, O7 1.440, H17 1.088
C4: C3 1.531, C5 1.462, H18 1.088, H19 1.090
C5: C4 1.462, N6 1.156
N6: C5 1.156
O7: C3 1.440, C8 1.354
C8: O7 1.354, O9 1.207, C10 1.491
O9: C8 1.207
C10: C8 1.491, P11 1.868, H20 1.088, H21 1.090
P11: C10 1.868, C12 1.832, C13 1.835
C12: P11 1.832, H22 1.087, H23 1.090, H24 1.090
C13: P11 1.835, H25 1.091, H26 1.089, H27 1.089

Double bonds: C1=C2, C8=O9
Triple bond: C5#N6

C3 [C@@H]: H17, C4, O7 clockwise seen from C2

SMILES: C=C[C@@H](CC#N)OC(=O)CP(C)C

atom x y z
C1 -0.116 -4.131 1.600
C2 -0.079 -2.916 0.717
C3 0.855 -2.807 -0.311
C4 0.875 -1.694 -1.145
C5 -0.043 -0.664 -0.971
C6 0.012 0.563 -1.852
N7 -1.339 0.978 -2.233
C8 0.722 1.667 -1.066
O9 1.933 1.671 -0.926
N10 -0.101 2.590 -0.515
C11 0.405 3.549 0.432
C12 0.507 2.942 1.810
F13 0.991 3.868 2.676
F14 -0.735 2.592 2.248
C15 -0.978 -0.762 0.060
C16 -0.992 -1.876 0.890
H17 -0.499 -3.886 2.589
H18 0.878 -4.562 1.715
H19 -0.762 -4.899 1.175
H20 1.580 -3.597 -0.459
H21 1.616 -1.620 -1.929
H22 0.663 0.345 -2.701
H23 -1.878 0.169 -2.508
H24 -1.304 1.604 -3.027
H25 -1.090 2.438 -0.629
H26 -0.256 4.411 0.482
H27 1.398 3.867 0.121
H28 1.141 2.059 1.847
H29 -1.689 0.037 0.220
H30 -1.718 -1.933 1.691

Bonds of each atom but hydrogen, with their lengths:
C1: C2 1.502, H17 1.089, H18 1.090, H19 1.090
C2: C1 1.502, C3 1.393, C16 1.395
C3: C2 1.393, C4 1.391, H20 1.082
C4: C3 1.391, C5 1.391, H21 1.081
C5: C4 1.391, C6 1.512, C15 1.395
C6: C5 1.512, N7 1.464, C8 1.530, H22 1.092
N7: C6 1.464, H23 1.010, H24 1.012
C8: C6 1.530, O9 1.219, N10 1.354
O9: C8 1.219
N10: C8 1.354, C11 1.440, H25 1.007
C11: N10 1.440, C12 1.509, H26 1.087, H27 1.088
C12: C11 1.509, F13 1.357, F14 1.363, H28 1.088
F13: C12 1.357
F14: C12 1.363
C15: C5 1.395, C16 1.389, H29 1.081
C16: C2 1.395, C15 1.389, H30 1.083

Double bond: C8=O9
Aromatic bonds: C2:C3, C2:C16, C3:C4, C4:C5, C5:C15, C15:C16

C6 [C@@H]: H22, N7, C8 clockwise seen from C5

SMILES: Cc1ccc([C@@H](N)C(=O)NCC(F)F)cc1

atom x y z
C1 -1.090 3.909 0.463
C2 -0.719 3.032 1.202
C3 -0.233 1.967 2.079
C4 1.273 1.720 1.929
C5 1.637 1.339 0.503
Br6 3.595 1.132 0.408
C7 0.956 0.104 0.007
C8 0.111 0.173 -1.090
C9 -0.585 -0.949 -1.546
C10 -0.426 -2.162 -0.887
O11 -1.049 -3.316 -1.238
C12 -1.892 -3.268 -2.373
C13 0.426 -2.246 0.220
C14 1.106 -1.128 0.657
H15 -1.432 4.684 -0.177
H16 -0.450 2.232 3.114
H17 -0.780 1.050 1.858
H18 1.825 2.616 2.211
H19 1.569 0.920 2.608
H20 1.430 2.169 -0.169
H21 -0.021 1.118 -1.602
H22 -1.233 -0.858 -2.403
H23 -2.285 -4.271 -2.496
H24 -2.717 -2.570 -2.222
H25 -1.334 -2.982 -3.265
H26 0.540 -3.201 0.711
H27 1.778 -1.210 1.501

Bonds of each atom but hydrogen, with their lengths:
C1: C2 1.205, H15 1.062
C2: C1 1.205, C3 1.463
C3: C2 1.463, C4 1.533, H16 1.090, H17 1.090
C4: C3 1.533, C5 1.520, H18 1.090, H19 1.090
C5: C4 1.520, Br6 1.971, C7 1.495, H20 1.088
Br6: C5 1.971
C7: C5 1.495, C8 1.386, C14 1.401
C8: C7 1.386, C9 1.397, H21 1.083
C9: C8 1.397, C10 1.390, H22 1.078
C10: C9 1.390, O11 1.358, C13 1.399
O11: C10 1.358, C12 1.415
C12: O11 1.415, H23 1.084, H24 1.091, H25 1.090
C13: C10 1.399, C14 1.380, H26 1.080
C14: C7 1.401, C13 1.380, H27 1.082

Triple bond: C1#C2
Aromatic bonds: C7:C8, C7:C14, C8:C9, C9:C10, C10:C13, C13:C14

C5 [C@@H]: H20, Br6, C7 clockwise seen from C4

SMILES: C#CCC[C@@H](Br)c1ccc(OC)cc1

atom x y z
O1 -1.687 -0.241 -1.264
C2 -0.403 -0.021 -1.818
C3 0.556 -1.173 -1.558
C4 0.718 -1.488 -0.088
O5 1.233 -0.349 0.615
C6 0.508 -0.011 1.743
O7 -0.731 0.611 1.410
C8 -0.602 1.958 1.130
F9 -0.510 2.675 2.302
H10 -1.617 -0.108 -0.314
H11 -0.547 0.100 -2.890
H12 0.030 0.908 -1.438
H13 1.531 -0.929 -1.987
H14 0.188 -2.071 -2.056
H15 1.415 -2.314 0.053
H16 -0.244 -1.778 0.338
H17 1.118 0.675 2.327
H18 0.236 -0.886 2.333
H19 -1.500 2.276 0.607
H20 0.303 2.166 0.556

Bonds of each atom but hydrogen, with their lengths:
O1: C2 1.416, H10 0.962
C2: O1 1.416, C3 1.521, H11 1.088, H12 1.093
C3: C2 1.521, C4 1.512, H13 1.093, H14 1.091
C4: C3 1.512, O5 1.434, H15 1.090, H16 1.091
O5: C4 1.434, C6 1.383
C6: O5 1.383, O7 1.426, H17 1.088, H18 1.090
O7: C6 1.426, C8 1.382
C8: O7 1.382, F9 1.377, H19 1.087, H20 1.092
F9: C8 1.377

SMILES: OCCCOCOCF

atom x y z
C1 -0.948 0.710 -2.302
Si2 -0.802 -0.336 -0.770
C3 -1.790 -1.910 -0.917
C4 -1.296 0.612 0.754
C5 1.018 -0.907 -0.659
N6 2.016 -0.320 -0.115
C7 1.912 0.938 0.467
O8 1.734 1.961 -0.152
C9 2.228 0.956 1.959
C10 1.585 -0.135 2.688
N11 1.044 -0.991 3.243
H12 -0.324 1.599 -2.210
H13 -1.982 1.026 -2.454
H14 -0.632 0.164 -3.193
H15 -1.471 -2.497 -1.778
H16 -1.679 -2.529 -0.026
H17 -2.851 -1.689 -1.039
H18 -2.367 0.819 0.706
H19 -1.110 0.039 1.663
H20 -0.780 1.569 0.828
H21 1.274 -1.861 -1.129
H22 3.309 0.867 2.074
H23 1.913 1.914 2.362

Bonds of each atom but hydrogen, with their lengths:
C1: Si2 1.861, H12 1.090, H13 1.092, H14 1.092
Si2: C1 1.861, C3 1.864, C4 1.862, C5 1.911
C3: Si2 1.864, H15 1.090, H16 1.091, H17 1.091
C4: Si2 1.862, H18 1.092, H19 1.091, H20 1.090
C5: Si2 1.911, N6 1.279, H21 1.094
N6: C5 1.279, C7 1.390
C7: N6 1.390, O8 1.209, C9 1.525
O8: C7 1.209
C9: C7 1.525, C10 1.461, H22 1.091, H23 1.086
C10: C9 1.461, N11 1.155
N11: C10 1.155

Double bonds: C5=N6, C7=O8
Triple bond: C10#N11

C5=N6 Z: Si2 and C7 on the same side

SMILES: C[Si](C)(C)/C=N\C(=O)CC#N